Computed reaction enthalpies from bond strengths (gas phase, 298.15 K, bond dissociation enthalpies in kcal/mol, machine-learned potential, ±0.6 kcal/mol):

COC(=O)OCc1ccc(F)cc1 + C -> COC(=O)OC + Cc1ccc(F)cc1: ΔH 4.3 kcal/mol
  broken: O-C in COC(=O)OCc1ccc(F)cc1 77.2, C-H in C 104.7
  formed: O-C in COC(=O)OC 88.0, C-H in Cc1ccc(F)cc1 89.6

COC(=O)OCc1ccc(OC)cc1 + N -> COc1ccc(CN)cc1 + COC(=O)O: ΔH 1.4 kcal/mol
  broken: C-O in COC(=O)OCc1ccc(OC)cc1 77.1, N-H in N 107.2
  formed: C-N in COc1ccc(CN)cc1 72.7, O-H in COC(=O)O 110.2